# Calculated isomers (isolated molecules, 298.15 K, machine-learned potential, ±0.3 kcal/mol)

## C5H8N2O4S

isomer: relative enthalpy (kcal/mol)
CS(=O)(=O)/C=N\C(=O)CC(N)=O: 0.0
CS(=O)(=O)/C=N/C(=O)CC(N)=O: 1.4

## C3H5F2NS

NC(=S)CC(F)F: 0.0
FC(F)C/N=C/S: 16.6
FC(F)[C@@H]1N[C@H]1S: 30.7